Conformers (calculated, isolated molecules, atoms numbered as in the SMILES, hydrogens last, from a machine-learned potential, ±0.1 kcal/mol):

FC(F)/C=C/C=N\S:

{"conformer": "1", "shape": "F1-C2-C4-C5 122°; C4-C5-C6-N7 -180°; C6-N7-S8-H13 -180°", "energy_above_the_lowest_kcal_per_mol": 0.00}
{"conformer": "2", "shape": "F1-C2-C4-C5 -125°; C4-C5-C6-N7 9°; C6-N7-S8-H13 178°", "energy_above_the_lowest_kcal_per_mol": 2.87}

CS(=O)(=O)[C@@H]1C=C1[N+](=O)[O-]:

{"conformer": "1", "shape": "C1-S2-C5-C6 139°; C6-C7-N8-O9 14°", "energy_above_the_lowest_kcal_per_mol": 0.00}
{"conformer": "2", "shape": "C1-S2-C5-C6 -80°; C6-C7-N8-O9 -8°", "energy_above_the_lowest_kcal_per_mol": 2.47}

C=C[C@@H](OC(=O)CC(C)C)OC(F)(F)F:

{"conformer": "1", "shape": "C1-C2-C3-O4 10°; C2-C3-O4-C5 -128°; C3-O4-C5-O6 6°; O4-C5-C7-C8 -147°; C5-C7-C8-C9 66°", "energy_above_the_lowest_kcal_per_mol": 0.00}
{"conformer": "2", "shape": "C1-C2-C3-O4 10°; C2-C3-O4-C5 -123°; C3-O4-C5-O6 6°; O4-C5-C7-C8 82°; C5-C7-C8-C9 65°", "energy_above_the_lowest_kcal_per_mol": 0.07}
{"conformer": "3", "shape": "C1-C2-C3-O4 112°; C2-C3-O4-C5 -105°; C3-O4-C5-O6 1°; O4-C5-C7-C8 -64°; C5-C7-C8-C9 180°", "energy_above_the_lowest_kcal_per_mol": 0.11}
{"conformer": "4", "shape": "C1-C2-C3-O4 -123°; C2-C3-O4-C5 -95°; C3-O4-C5-O6 3°; O4-C5-C7-C8 159°; C5-C7-C8-C9 -67°", "energy_above_the_lowest_kcal_per_mol": 0.42}
{"conformer": "5", "shape": "C1-C2-C3-O4 125°; C2-C3-O4-C5 -157°; C3-O4-C5-O6 4°; O4-C5-C7-C8 161°; C5-C7-C8-C9 -67°", "energy_above_the_lowest_kcal_per_mol": 0.81}